Isomers (calculated, isolated molecules, 298.15 K, ±0.3 kcal/mol)

C15H26N4O:

| isomer | enthalpy above the lowest of these (kcal/mol) |
| --- | --- |
| CCc1nn[nH]c1C[C@]12OC[C@H](CC)[C@H]1C[C@H]2N(C)C | 2.2 |
| CCc1nn[nH]c1C[C@]12OC[C@@H](CC)[C@H]1C[C@H]2N(C)C | 0.6 |
| CCc1nn[nH]c1C[C@]12OC[C@H](CC)[C@H]1C[C@@H]2N(C)C | 0.0 |

C9H19NO4S2:

| isomer | enthalpy above the lowest of these (kcal/mol) |
| --- | --- |
| CO[C@H]1[C@H](S(N)(=O)=O)[C@H](CCO)C[C@H]1SC | 4.4 |
| CO[C@H]1[C@H](S(N)(=O)=O)[C@@H](CCO)C[C@@H]1SC | 1.5 |
| CO[C@H]1[C@@H](S(N)(=O)=O)[C@H](CCO)C[C@H]1SC | 1.2 |
| CO[C@H]1[C@H](S(N)(=O)=O)[C@@H](CCO)C[C@H]1SC | 0.0 |

C13H19NO:

| isomer | enthalpy above the lowest of these (kcal/mol) |
| --- | --- |
| NC[C@H]1CCC[C@H](Cc2ccccc2)O1 | 1.7 |
| NC[C@H]1CCC[C@@H](Cc2ccccc2)O1 | 0.0 |